# Reaction thermochemistry (computed, gas phase, 298.15 K, ±0.03 eV)

reaction: type | reaction enthalpy (eV)
- CSc1nccc(C2CC2)n1 + ClCl ⇌ ClCSc1nccc(C2CC2)n1 + Cl: chlorination of a saturated carbon | -1.148